**Conformers (computed, isolated molecules, atoms numbered as in the SMILES, hydrogens last, ±0.4 kJ/mol)**

c1nnc2c(n1)CC[C@@H]2N[C@@]12CNC[C@@H]1CNCCCS2:

{"conformer": "1", "shape": "C8-C9-N10-C11 138°; C9-N10-C11-C12 61°; hydrogen bond N10-H···N17 2.28 Å", "relative_energy_kj_per_mol": 0.0}
{"conformer": "2", "shape": "C8-C9-N10-C11 80°; C9-N10-C11-C12 51°", "relative_energy_kj_per_mol": 7.2}
{"conformer": "3", "shape": "C8-C9-N10-C11 105°; C9-N10-C11-C12 -174°", "relative_energy_kj_per_mol": 13.5}
{"conformer": "4", "shape": "C8-C9-N10-C11 -39°; C9-N10-C11-C12 -158°", "relative_energy_kj_per_mol": 20.6}

c1nnc2c(n1)CC[C@@H]2N[C@]12CNC[C@@H]1CNCCCS2:

{"conformer": "1", "shape": "C8-C9-N10-C11 97°; C9-N10-C11-C12 -66°", "relative_energy_kj_per_mol": 0.0}
{"conformer": "2", "shape": "C8-C9-N10-C11 105°; C9-N10-C11-C12 -70°", "relative_energy_kj_per_mol": 4.2}
{"conformer": "3", "shape": "C8-C9-N10-C11 108°; C9-N10-C11-C12 -168°", "relative_energy_kj_per_mol": 15.3}
{"conformer": "4", "shape": "C8-C9-N10-C11 113°; C9-N10-C11-C12 -179°", "relative_energy_kj_per_mol": 16.8}
{"conformer": "5", "shape": "C8-C9-N10-C11 91°; C9-N10-C11-C12 -50°", "relative_energy_kj_per_mol": 17.6}

c1nnc2c(n1)CC[C@@H]2N[C@]12CNC[C@H]1CNCCCS2:

{"conformer": "1", "shape": "C8-C9-N10-C11 100°; C9-N10-C11-C12 -68°", "relative_energy_kj_per_mol": 0.0}
{"conformer": "2", "shape": "C8-C9-N10-C11 92°; C9-N10-C11-C12 -63°", "relative_energy_kj_per_mol": 3.5}
{"conformer": "3", "shape": "C8-C9-N10-C11 101°; C9-N10-C11-C12 -61°", "relative_energy_kj_per_mol": 9.8}
{"conformer": "4", "shape": "C8-C9-N10-C11 167°; C9-N10-C11-C12 105°", "relative_energy_kj_per_mol": 18.3}
{"conformer": "5", "shape": "C8-C9-N10-C11 83°; C9-N10-C11-C12 38°", "relative_energy_kj_per_mol": 22.1}

c1nnc2c(n1)CCC[C@@H]2CCC[C@@H]1NCC[C@H]2CCCC[C@@H]21:

{"conformer": "1", "shape": "C9-C10-C11-C12 -47°; C10-C11-C12-C13 -62°; C11-C12-C13-C14 -66°; C12-C13-C14-N15 -59°", "relative_energy_kj_per_mol": 0.0}
{"conformer": "2", "shape": "C9-C10-C11-C12 61°; C10-C11-C12-C13 176°; C11-C12-C13-C14 -177°; C12-C13-C14-N15 -56°", "relative_energy_kj_per_mol": 1.4}
{"conformer": "3", "shape": "C9-C10-C11-C12 148°; C10-C11-C12-C13 178°; C11-C12-C13-C14 -178°; C12-C13-C14-N15 -57°", "relative_energy_kj_per_mol": 2.0}
{"conformer": "4", "shape": "C9-C10-C11-C12 -66°; C10-C11-C12-C13 -176°; C11-C12-C13-C14 -65°; C12-C13-C14-N15 -55°", "relative_energy_kj_per_mol": 3.3}
{"conformer": "5", "shape": "C9-C10-C11-C12 60°; C10-C11-C12-C13 175°; C11-C12-C13-C14 -179°; C12-C13-C14-N15 65°", "relative_energy_kj_per_mol": 6.4}